## Computed bonds broken and formed (gas phase, 298.15 K, bond dissociation enthalpies in kcal/mol, ±0.5 kcal/mol)

CC#C[N+](=O)[O-] + [H][H] (hydrogen) → C#CC (propyne) + O=[NH+][O-]; broken C-N in CC#C[N+](=O)[O-] 77.3, H-H in [H][H] (hydrogen) 104.1; formed C-H in C#CC (propyne) 133.4, N-H in O=[NH+][O-] 70.4; ΔH 181.4 - 203.8 = -22.4 kcal/mol

CC#Cc1ccc(C#N)cc1 + ClCl (chlorine) → Cl (hydrogen chloride) + CC#Cc1ccc(C#N)c(Cl)c1; broken H-C in CC#Cc1ccc(C#N)cc1 114.5, Cl-Cl in ClCl (chlorine) 57.8; formed H-Cl in Cl (hydrogen chloride) 103.0, C-Cl in CC#Cc1ccc(C#N)c(Cl)c1 96.4; ΔH 172.3 - 199.4 = -27.1 kcal/mol